Relaxed molecules: calculated positions (Å); atoms in no particular order

24
C8H13F2N
H -0.619 2.325 0.846
C 1.886 -0.282 -1.632
C -0.541 1.268 0.620
H -3.350 1.187 1.245
H 1.510 -2.242 -0.816
H -2.707 2.566 0.334
H -2.717 -0.808 -0.806
H 2.045 0.748 -1.318
C 1.717 -1.228 -0.503
C 2.534 -1.028 0.739
C 0.630 0.680 0.935
H 1.363 1.351 1.365
H -3.625 1.312 -0.502
N -1.674 0.786 0.002
H -2.051 -1.141 0.801
C 1.064 -0.737 0.774
F 0.783 -0.308 -2.434
H 3.198 -0.174 0.759
H 0.458 -1.487 1.264
C -2.903 1.497 0.292
F 2.937 -0.654 -2.419
C -1.860 -0.641 -0.157
H 2.910 -1.907 1.238
H -0.989 -1.083 -0.627

SMILES: CN(C)/C=C\[C@@H]1C[C@@H]1C(F)F

---

15
C6H7BrO
Br -1.857 2.810 1.567
H 2.562 -1.539 -2.089
H 1.254 -2.722 -2.107
C 0.786 -0.902 -1.153
C -0.618 1.410 1.008
C 1.737 -1.949 -1.512
H -1.956 0.664 -0.498
C -0.836 0.270 1.973
H -1.832 -0.204 1.911
C -0.924 1.012 -0.431
O -0.001 -0.103 2.756
C 0.000 -0.035 -0.867
H 0.383 1.808 1.127
H -0.841 1.891 -1.069
H 2.144 -2.414 -0.615

SMILES: CC#CC[C@@H](Br)C=O